# Tautomers, calculated (gas phase, 298.15 K, from a machine-learned potential, ±1.2 kJ/mol)

| tautomer A | tautomer B | ΔH (A to B) (kJ/mol) | ΔG (A to B) (kJ/mol) |
| --- | --- | --- | --- |
| CC(O)C(=O)[SiH3] | CC(=O)C(O)[SiH3] | -26 | -26 |
| C=C(O)C(O)[SiH3] | CC(=O)C(O)[SiH3] | -62 | -64 |
| CC(O)=C(O)[SiH3] | CC(=O)C(O)[SiH3] | -29 | -31 |
| CN=C1CC=CO1 | CNc1ccco1 | -15 | -13 |